Acidities, calculated (isolated molecules, 298.15 K, ±0.02 eV)

NCC=Cc1cccc(C2CC2)c1:

ion formed,atom,deprotonation enthalpy (eV)
[NH-]CC=Cc1cccc(C2CC2)c1,N,16.805

NCC=Cc1cccc(CO)c1:

ion formed,atom,deprotonation enthalpy (eV)
NCC=Cc1cccc(C[O-])c1,O,15.918
[NH-]CC=Cc1cccc(CO)c1,N,16.414

NCC=Cc1cccc(F)c1:

ion formed,atom,deprotonation enthalpy (eV)
[NH-]CC=Cc1cccc(F)c1,N,16.667

NCC=Cc1cccc(O)c1:

ion formed,atom,deprotonation enthalpy (eV)
NCC=Cc1cccc([O-])c1,O,14.996
[NH-]CC=Cc1cccc(O)c1,N,16.679

NCC=Cc1cccc([N+](=O)[O-])c1:

ion formed,atom,deprotonation enthalpy (eV)
[NH-]CC=Cc1cccc([N+](=O)[O-])c1,N,16.430

NCCC=Cc1cccc(Br)c1:

ion formed,atom,deprotonation enthalpy (eV)
[NH-]CCC=Cc1cccc(Br)c1,N,16.765